**Heats of reaction, calculated (gas phase, 298.15 K, ±0.03 eV)**

reaction: type, reaction enthalpy (eV)
CS(=O)(=O)C1CCCC(c2ccccc2)N1 + ClCl → CS(=O)(=O)C1(Cl)CCCC(c2ccccc2)N1 + Cl: chlorination of a saturated carbon, -1.373
C=CCC(=S)c1ccc(F)cc1 + [H][H] → CCCC(=S)c1ccc(F)cc1: hydrogenation of the C=C bond, -1.332
O=Cc1ncn[nH]1 + [H][H] → OCc1ncn[nH]1: hydrogenation of the C=O bond, -0.761
CN1CCC(C2CC2)C1 + [H][H] → CC(C)C1CCN(C)C1: opening of the three-membered ring with hydrogen, -1.632